# Electron affinities of radicals, calculated (isolated molecules, 298.15 K, machine-learned potential, ±3 kJ/mol)

radical: anion | electron affinity (kJ/mol)
C=CC[C](C)C(=O)O: C=CC[C-](C)C(=O)O | 157
C=CCC(C)C([O])=O: C=CCC(C)C(=O)[O-] | 337
COC(=O)[CH]NS(=O)(=O)c1cccc(C(C)=O)c1: COC(=O)[CH-]NS(=O)(=O)c1cccc(C(C)=O)c1 | 235
COC(=O)C[N]S(=O)(=O)c1cccc(C(C)=O)c1: COC(=O)C[N-]S(=O)(=O)c1cccc(C(C)=O)c1 | 353
[CH2]C(=O)c1cccc(S(=O)(=O)NCC(=O)OC)c1: [CH2-]C(=O)c1cccc(S(=O)(=O)NCC(=O)OC)c1 | 251